Bond lengths and angles of CC(=O)N(C(=O)[N+](=O)[O-])c1ccoc1, computed (isolated molecules, atoms numbered as in the SMILES, hydrogens last)

bond	length (Å)
C1-C2	1.497
C2=O3	1.200
C2-N4	1.440
N4-C5	1.367
C5=O6	1.191
C5-N7	1.520
N7=O8	1.218
N7-O9	1.216
N4-C10	1.423
C10:C11	1.429
C11:C12	1.351
C12:O13	1.363
O13:C14	1.349
C14:C10	1.355
C1-H15	1.087
C1-H16	1.087
C1-H17	1.084
C11-H18	1.074
C12-H19	1.073
C14-H20	1.075

angle	value (degrees)
C1-C2-O3	124.0
C1-C2-N4	118.5
O3-C2-N4	117.5
C2-N4-C5	123.1
C2-N4-C10	116.5
C5-N4-C10	120.3
N4-C5-O6	130.3
N4-C5-N7	111.9
O6-C5-N7	117.8
C5-N7-O8	115.8
C5-N7-O9	116.5
O8-N7-O9	127.6
N4-C10-C11	127.1
N4-C10-C14	125.6